Calculated positions (Å), a relaxed molecule. Atoms in the order of the SMILES, hydrogens last

{"atoms": ["C", "C", "C", "C", "C", "N", "C", "C", "C", "C", "S", "C", "H", "H", "H", "H", "H", "H", "H", "H", "H", "H", "H", "H", "H", "H", "H"],
 "positions": [[3.0, 0.23, 2.46], [2.59, 0.38, 1.21], [1.15, 0.49, 0.8], [0.88, 1.85, 0.13], [1.55, 1.96, -1.17], [2.09, 2.02, -2.19], [0.76, -0.69, -0.09], [-0.68, -0.65, -0.6], [-1.67, -0.53, 0.51], [-2.66, 0.36, 0.54], [-0.95, -2.2, -1.52], [-2.54, -1.83, -2.27], [2.3, 0.19, 3.29], [4.05, 0.15, 2.71], [3.32, 0.42, 0.4], [0.53, 0.47, 1.71], [-0.19, 1.99, -0.03], [1.23, 2.66, 0.77], [1.44, -0.73, -0.95], [0.92, -1.61, 0.48], [-0.81, 0.17, -1.31], [-1.57, -1.25, 1.31], [-3.37, 0.4, 1.35], [-2.79, 1.08, -0.27], [-2.46, -0.98, -2.94], [-2.83, -2.71, -2.84], [-3.29, -1.64, -1.51]]}

Bonds of each atom but hydrogen, with their lengths:
C1: C2 1.32, H13 1.09, H14 1.08
C2: C1 1.32, C3 1.50, H15 1.09
C3: C2 1.50, C4 1.54, C7 1.53, H16 1.10
C4: C3 1.54, C5 1.47, H17 1.09, H18 1.09
C5: C4 1.47, N6 1.16
N6: C5 1.16
C7: C3 1.53, C8 1.53, H19 1.10, H20 1.09
C8: C7 1.53, C9 1.49, S11 1.82, H21 1.09
C9: C8 1.49, C10 1.33, H22 1.08
C10: C9 1.33, H23 1.08, H24 1.09
S11: C8 1.82, C12 1.80
C12: S11 1.80, H25 1.09, H26 1.09, H27 1.08

Double bonds: C1=C2, C9=C10
Triple bond: C5#N6

SMILES: C=C[C@@H](CC#N)C[C@H](C=C)SC